Relaxed molecules: calculated positions (Å); atoms in the order of the SMILES, hydrogens last

**CC(=O)/C=C\Cc1ccc(C#N)cc1**

atom x y z
C1 -1.19 -1.09 -4.07
C2 -0.65 -0.96 -2.67
O3 -0.96 -1.75 -1.79
C4 0.25 0.19 -2.44
C5 1.12 0.32 -1.42
C6 1.36 -0.64 -0.29
C7 0.73 -0.11 0.97
C8 -0.61 -0.37 1.25
C9 -1.21 0.14 2.40
C10 -0.46 0.92 3.28
C11 -1.07 1.44 4.47
N12 -1.56 1.87 5.43
C13 0.88 1.19 3.01
C14 1.47 0.67 1.86
H15 -1.81 -1.97 -4.15
H16 -1.77 -0.20 -4.32
H17 -0.36 -1.15 -4.78
H18 0.22 0.97 -3.19
H19 1.72 1.23 -1.40
H20 2.43 -0.73 -0.14
H21 0.94 -1.61 -0.53
H22 -1.18 -0.97 0.56
H23 -2.24 -0.07 2.61
H24 1.46 1.79 3.70
H25 2.51 0.87 1.66

**C1=C[C@H]2[C@@H](C=C1)[C@H]2C1CCC1**

atom x y z
C1 0.74 -2.42 0.54
C2 -0.44 -2.31 -0.11
C3 -1.44 -1.31 0.24
C4 -1.16 -0.46 1.51
C5 0.09 -0.77 2.22
C6 1.01 -1.63 1.73
C7 -1.13 0.17 0.14
C8 0.11 0.69 -0.49
C9 0.09 1.02 -2.00
C10 0.98 2.24 -1.69
C11 0.51 2.16 -0.23
H12 1.46 -3.17 0.24
H13 -0.68 -3.01 -0.90
H14 -2.47 -1.58 0.05
H15 -2.00 -0.20 2.13
H16 0.24 -0.31 3.19
H17 1.92 -1.82 2.29
H18 -2.01 0.77 -0.06
H19 0.96 0.04 -0.27
H20 -0.91 1.33 -2.31
H21 0.45 0.27 -2.69
H22 2.04 1.98 -1.78
H23 0.80 3.16 -2.24
H24 -0.38 2.78 -0.07
H25 1.23 2.36 0.56

**C=C[C@H](S/C=C/c1ccc(F)cc1)C(C)=O**

atom x y z
C1 -3.90 0.44 1.53
C2 -2.89 0.18 0.70
C3 -2.61 -1.18 0.17
S4 -1.04 -1.88 0.82
C5 0.11 -0.69 0.27
C6 1.19 -0.37 0.99
C7 2.26 0.53 0.56
C8 2.26 1.19 -0.68
C9 3.29 2.04 -1.04
C10 4.35 2.22 -0.15
F11 5.35 3.04 -0.51
C12 4.39 1.59 1.07
C13 3.34 0.75 1.42
C14 -2.49 -1.23 -1.35
C15 -2.88 -2.53 -2.00
O16 -2.07 -0.28 -1.97
H17 -4.08 1.44 1.89
H18 -4.57 -0.34 1.86
H19 -2.23 0.97 0.36
H20 -3.36 -1.89 0.51
H21 -0.08 -0.28 -0.72
H22 1.30 -0.80 1.98
H23 1.44 1.04 -1.37
H24 3.30 2.55 -1.99
H25 5.23 1.76 1.73
H26 3.36 0.25 2.38
H27 -2.47 -3.37 -1.45
H28 -2.54 -2.54 -3.03
H29 -3.97 -2.61 -1.98

**CC(=O)Nc1cccnc1OS(=O)(=O)O**

atom x y z
C1 -2.20 -3.04 0.28
C2 -2.13 -1.54 0.36
O3 -3.07 -0.86 0.73
N4 -0.91 -1.01 0.01
C5 -0.54 0.33 0.06
C6 -1.33 1.39 0.48
C7 -0.79 2.68 0.47
C8 0.51 2.87 0.05
N9 1.28 1.86 -0.37
C10 0.76 0.65 -0.36
O11 1.53 -0.40 -0.82
S12 3.13 -0.38 -0.51
O13 3.27 -0.20 0.88
O14 3.63 -1.51 -1.18
O15 3.55 0.89 -1.28
H16 -3.22 -3.33 0.10
H17 -1.87 -3.46 1.23
H18 -1.56 -3.44 -0.51
H19 -0.20 -1.65 -0.29
H20 -2.34 1.20 0.80
H21 -1.38 3.51 0.80
H22 0.97 3.85 0.04
H23 2.91 1.60 -0.98

**CC[C@H]1C[C@H]1/C=C\C(C)C**

atom x y z
C1 2.56 -1.66 0.42
C2 1.85 -1.47 1.75
C3 0.36 -1.69 1.63
C4 -0.61 -1.01 2.54
C5 -0.55 -0.60 1.09
C6 -0.01 0.73 0.75
C7 -0.27 1.44 -0.36
C8 -1.12 1.03 -1.52
C9 -0.32 1.13 -2.82
C10 -2.38 1.90 -1.59
H11 2.39 -2.66 0.02
H12 3.63 -1.51 0.52
H13 2.18 -0.94 -0.31
H14 2.04 -0.47 2.14
H15 2.25 -2.17 2.49
H16 0.08 -2.69 1.31
H17 -1.48 -1.56 2.88
H18 -0.20 -0.31 3.26
H19 -1.36 -0.95 0.47
H20 0.64 1.19 1.49
H21 0.19 2.42 -0.45
H22 -1.43 -0.01 -1.40
H23 -0.94 0.84 -3.68
H24 0.56 0.49 -2.80
H25 0.01 2.16 -2.98
H26 -2.98 1.79 -0.69
H27 -2.99 1.63 -2.45
H28 -2.10 2.95 -1.69

**COc1ccc(/C=C/C=C/C=C/F)cc1**

atom x y z
C1 2.14 -4.91 -2.32
O2 0.91 -4.47 -1.77
C3 0.86 -3.18 -1.34
C4 1.92 -2.28 -1.41
C5 1.74 -0.99 -0.93
C6 0.53 -0.56 -0.38
C7 0.42 0.81 0.11
C8 -0.66 1.39 0.67
C9 -0.68 2.75 1.13
C10 -1.75 3.35 1.69
C11 -1.75 4.72 2.15
C12 -2.82 5.28 2.71
F13 -2.80 6.55 3.13
C14 -0.52 -1.49 -0.32
C15 -0.36 -2.77 -0.80
H16 2.41 -4.33 -3.21
H17 1.99 -5.95 -2.60
H18 2.95 -4.84 -1.58
H19 2.87 -2.56 -1.83
H20 2.57 -0.29 -0.98
H21 1.31 1.42 0.01
H22 -1.58 0.82 0.79
H23 0.24 3.32 1.02
H24 -2.67 2.78 1.80
H25 -0.85 5.31 2.05
H26 -3.78 4.80 2.87
H27 -1.47 -1.20 0.09
H28 -1.17 -3.49 -0.75